Geometry, calculated (gas phase, Å, at the energy minimum)

15
C4H8O2Si
H -0.65 1.68 -2.48
C 0.35 -1.21 2.09
H -2.10 0.68 -2.23
H 0.77 2.03 -0.69
H -0.28 -0.99 4.26
C 0.02 -1.09 3.25
H 0.23 1.46 0.93
H -0.24 -2.04 -0.39
C -1.05 0.79 -1.98
H 2.09 -2.14 0.23
O 1.18 0.11 -0.29
O -0.97 0.95 -0.57
Si 0.84 -1.37 0.34
C 0.32 1.21 -0.13
H -0.50 -0.09 -2.32

Structure: C#C[SiH2]OCOC